# Conformers (calculated, isolated molecules, atoms numbered as in the SMILES, hydrogens last, from a machine-learned potential, ±0.004 eV)

## O=[N+]([O-])c1ccc(S(=O)(=O)Nc2cncc3ccc(O)cc23)cc1

conformer,shape,relative energy (eV)
1,O1-N2-C4-C5 -179°; C6-C7-S8-O9 -166°; C7-S8-N11-C12 -57°; S8-N11-C12-C13 -80°; C18-C19-O20-H32 0°,0.000
2,O1-N2-C4-C5 -180°; C6-C7-S8-O9 -167°; C7-S8-N11-C12 -59°; S8-N11-C12-C13 -79°; C18-C19-O20-H32 179°,0.006
3,O1-N2-C4-C5 4°; C6-C7-S8-O9 159°; C7-S8-N11-C12 -77°; S8-N11-C12-C13 -76°; C18-C19-O20-H32 179°,0.062
4,O1-N2-C4-C5 -180°; C6-C7-S8-O9 -160°; C7-S8-N11-C12 80°; S8-N11-C12-C13 -97°; C18-C19-O20-H32 177°,0.078

## C=C[C@H](F)S/C=C\c1ccc(Cl)cc1

conformer,shape,relative energy (eV)
1,C1-C2-C3-F4 3°; C2-C3-S5-C6 55°; C3-S5-C6-C7 -164°; C6-C7-C8-C9 154°,0.000
2,C1-C2-C3-F4 8°; C2-C3-S5-C6 -167°; C3-S5-C6-C7 164°; C6-C7-C8-C9 -154°,0.006
3,C1-C2-C3-F4 -122°; C2-C3-S5-C6 -176°; C3-S5-C6-C7 163°; C6-C7-C8-C9 -155°,0.029
4,C1-C2-C3-F4 -126°; C2-C3-S5-C6 -177°; C3-S5-C6-C7 -174°; C6-C7-C8-C9 -19°,0.037

## C[Si](C)(C)C[C@H](O)[C@@H](O)[C@H]1CO1

conformer,shape,relative energy (eV)
1,C1-Si2-C5-C6 81°; Si2-C5-C6-O7 -53°; C5-C6-O7-H25 -176°; C5-C6-C8-O9 70°; C6-C8-O9-H27 31°; hydrogen bond O7-H···O12 2.02 Å; hydrogen bond O9-H···O7 2.12 Å,0.000
2,C1-Si2-C5-C6 81°; Si2-C5-C6-O7 -53°; C5-C6-O7-H25 -169°; C5-C6-C8-O9 176°; C6-C8-O9-H27 180°; hydrogen bond O7-H···O9 2.19 Å,0.027
3,C1-Si2-C5-C6 -76°; Si2-C5-C6-O7 -169°; C5-C6-O7-H25 -177°; C5-C6-C8-O9 69°; C6-C8-O9-H27 32°; hydrogen bond O7-H···O12 2.05 Å; hydrogen bond O9-H···O7 2.11 Å,0.056
4,C1-Si2-C5-C6 77°; Si2-C5-C6-O7 66°; C5-C6-O7-H25 175°; C5-C6-C8-O9 77°; C6-C8-O9-H27 31°; hydrogen bond O7-H···O12 2.12 Å; hydrogen bond O9-H···O7 2.04 Å,0.077
5,C1-Si2-C5-C6 166°; Si2-C5-C6-O7 40°; C5-C6-O7-H25 -172°; C5-C6-C8-O9 176°; C6-C8-O9-H27 179°; hydrogen bond O7-H···O9 2.18 Å,0.083

## CCO[C@H]1CC[C@H]2CCCC[C@@]23CCC[C@H]13

conformer,shape,relative energy (eV)
1,C1-C2-O3-C4 178°; C2-O3-C4-C5 70°,0.000
2,C1-C2-O3-C4 175°; C2-O3-C4-C5 156°,0.005
3,C1-C2-O3-C4 -85°; C2-O3-C4-C5 155°,0.048
4,C1-C2-O3-C4 -70°; C2-O3-C4-C5 102°,0.084

## CCO[C@H]1CC[C@H]2CCCC[C@@]23CCC[C@@H]13

conformer,shape,relative energy (eV)
1,C1-C2-O3-C4 -179°; C2-O3-C4-C5 84°; O3 on C4 axial; C8 on C7 equatorial; C11 on C12 equatorial; C13 on C12 axial; C15 on C16 equatorial; C6 on C7 equatorial; C13 on C12 axial; C16 on C12 equatorial,0.000
2,C1-C2-O3-C4 84°; C2-O3-C4-C5 87°; O3 on C4 axial; C8 on C7 equatorial; C11 on C12 equatorial; C13 on C12 axial; C15 on C16 equatorial; C6 on C7 equatorial; C13 on C12 axial; C16 on C12 equatorial,0.044
3,C1-C2-O3-C4 -73°; C2-O3-C4-C5 111°; O3 on C4 axial; C8 on C7 equatorial; C11 on C12 equatorial; C13 on C12 axial; C15 on C16 equatorial; C6 on C7 equatorial; C13 on C12 axial; C16 on C12 equatorial,0.073
4,C1-C2-O3-C4 176°; C2-O3-C4-C5 80°,0.121
5,C1-C2-O3-C4 -174°; C2-O3-C4-C5 169°,0.149

## CCO[C@H]1CC[C@@H]2CCCC[C@]23CCC[C@H]13

conformer,shape,relative energy (eV)
1,C1-C2-O3-C4 179°; C2-O3-C4-C5 79°; O3 on C4 equatorial; C8 on C7 equatorial; C11 on C12 equatorial; C13 on C12 axial; C15 on C16 equatorial; C6 on C7 equatorial; C13 on C12 axial; C16 on C12 equatorial,0.000
2,C1-C2-O3-C4 84°; C2-O3-C4-C5 85°; O3 on C4 equatorial; C8 on C7 equatorial; C11 on C12 equatorial; C13 on C12 axial; C15 on C16 equatorial; C6 on C7 equatorial; C13 on C12 axial; C16 on C12 equatorial,0.035
3,C1-C2-O3-C4 -115°; C2-O3-C4-C5 72°; O3 on C4 equatorial; C8 on C7 equatorial; C11 on C12 equatorial; C13 on C12 axial; C15 on C16 equatorial; C6 on C7 equatorial; C13 on C12 axial; C16 on C12 equatorial,0.072
4,C1-C2-O3-C4 -170°; C2-O3-C4-C5 -54°; O3 on C4 equatorial; C8 on C7 equatorial; C11 on C12 equatorial; C13 on C12 axial; C15 on C16 equatorial; C6 on C7 equatorial; C13 on C12 axial; C16 on C12 equatorial,0.087